## Computed geometry (gas phase, Å, at the energy minimum)

42
C15H25NO
H 1.3370 -3.4533 1.0290
H -1.1511 -1.3258 -1.7383
C -1.9563 1.9362 -1.9891
C 2.2732 -2.7689 2.9116
H -2.0533 2.4887 -1.0476
H -2.9046 0.2613 -2.9277
C -0.5476 1.3598 -2.0662
H 1.5298 -0.0357 -2.2013
O -0.4395 1.8562 2.4253
C 1.9363 -0.9073 -0.3648
N -0.7706 0.9506 1.3965
C 1.1569 -0.2064 -1.1962
H -2.1183 2.3745 -4.0980
C 2.5037 -0.4912 2.0726
C -2.9712 0.7979 -1.9742
C -1.2848 -0.7039 -0.8483
C -2.2100 2.8949 -3.1424
H 3.1058 -1.1002 4.0924
H -2.8881 0.3466 0.1251
H 2.8935 -1.2427 -0.7572
H -3.9830 1.2036 -1.9096
H -1.0090 1.5695 3.1425
H 3.5526 -0.4932 1.7615
H 1.4604 -3.2994 3.4050
H 0.5871 2.0562 0.3397
H -3.4112 -1.0018 -0.8679
H -1.1056 -1.3438 0.0154
C 2.0752 -2.7337 1.3809
H 2.1768 0.5444 2.1588
C -0.2111 0.3954 -0.9123
H 0.6251 -1.1480 1.3044
C 2.3217 -1.2913 3.3617
H -1.4944 3.7176 -3.1394
H 3.0156 -2.9608 0.8733
H -3.2132 3.3179 -3.0874
C -2.7126 -0.1645 -0.8218
H -0.4455 0.8078 -3.0070
C -0.1081 1.2167 0.3451
C 1.6772 -1.2877 1.0564
H 1.3733 -1.0096 3.8214
H 0.1942 2.1642 -2.0911
H 3.1936 -3.2906 3.1694

Structure: C[C@H]1CCC[C@](/C=C\C2CCCC2)(/C=N/O)C1

46
C16H26N2OS
C -0.2864 -2.5513 -1.8446
H 2.2129 -1.0525 -0.8689
C -0.9589 2.7437 2.4460
N -1.1789 -3.8632 -3.6471
H 3.5030 0.9051 -0.0360
H -0.1718 0.1698 1.8189
H -0.0526 3.0517 2.9734
H 0.3725 -4.3051 -0.8556
H 1.2028 1.2570 1.8625
H 3.1568 0.4128 1.6226
H 4.0991 -0.6374 0.5779
H -1.0851 -0.6203 -0.2461
H 1.4922 -1.4526 2.0546
H -1.4228 1.9705 3.0636
H 0.5507 -3.6070 1.2885
H -0.0886 2.9109 0.4855
C 0.5366 -2.7452 0.6196
H -0.4289 -2.2654 0.7810
H 2.5887 -2.4244 1.1064
C 0.3483 0.9504 1.2541
H 0.9538 -0.8836 -2.4676
H -0.8695 0.7532 -1.2834
C -2.3948 4.5303 1.2268
H 1.6710 -3.1852 -1.1749
C -0.1686 -3.2700 -3.1518
C 0.8400 0.3670 -0.0726
O -0.8452 -4.4721 -4.8707
C 1.6776 -1.8216 1.0420
H -1.6770 -4.8704 -5.1353
C 0.6338 -3.2457 -0.8294
S -2.5147 4.7279 3.7118
N -3.4028 5.8342 2.8734
C -0.0598 -1.0515 -2.0925
C -3.2428 5.6082 1.5853
H -1.4900 1.8571 0.5680
C 3.2560 0.0530 0.5980
H 0.7869 -3.2841 -3.6759
H 1.2841 1.1920 -0.6442
C 1.9835 -0.6447 0.1186
H -0.7267 -0.7776 -2.9120
H -3.7597 6.2474 0.8837
C -0.5805 2.1483 1.0962
H -1.3179 -2.6785 -1.5042
C -1.8901 3.9143 2.3431
H -2.1766 4.2365 0.2125
C -0.3595 -0.1319 -0.9010

Structure: C[C@H]1CCC[C@H](/C=N/O)CC[C@H]1CCCc1ccns1

46
C16H26N2OS
H 0.2189 0.3814 -2.8747
H -1.3478 0.6190 -0.9619
C 0.1602 -0.3972 -2.1110
H 1.3408 -2.8551 0.2911
C -0.9046 3.2124 2.8080
H 2.4817 -3.0001 -1.9078
H 1.0905 2.8932 3.4461
C -0.3181 0.2784 -0.8245
C -0.5395 0.3916 1.6646
H 4.8480 0.5090 -4.1505
H -1.4455 0.9657 1.4518
C 1.4616 -2.6124 -1.8527
H -0.5759 -1.1131 -2.4752
H 0.8799 1.9430 1.1580
H 0.2792 1.1845 -0.6967
C -2.5780 -1.5064 0.4113
N 3.4513 -0.1487 -3.1031
H -3.1510 -2.4267 0.5279
H -1.1398 -2.7180 -1.4234
H -0.1162 4.4569 1.2074
H -2.8157 -1.0955 -0.5713
H -0.0519 1.7100 4.0521
S -2.4380 3.1503 3.5490
C 0.5911 1.3463 2.0254
H 1.9923 -1.0903 -4.1927
N -3.1242 4.3477 2.6543
C -2.2220 4.7983 1.8017
C 1.5379 -1.0849 -1.9948
C -0.2216 -0.5239 0.4741
C 2.3503 -0.7764 -3.2123
H -1.1907 -3.8177 -0.0836
C 0.2218 2.2933 3.1706
H -0.7629 -0.2225 2.5432
H 1.4722 0.7703 2.3188
H 2.0843 -0.6675 -1.1455
C -1.0851 -1.7947 0.5367
C 0.8022 -3.1899 -0.5993
H 0.9530 -4.2697 -0.6439
C -0.9454 4.1895 1.8441
C -0.6989 -2.9115 -0.4438
H -2.9247 -0.8005 1.1652
H 0.9362 -3.0048 -2.7304
H -0.9117 -2.2028 1.5396
O 4.0429 0.0352 -4.3676
H -2.5054 5.5958 1.1296
H 0.8188 -0.8415 0.5961

Structure: C[C@H]1CCC[C@@H](/C=N/O)CC[C@H]1CCCc1ccns1

29
C9H17NO2
C 1.7011 0.6562 0.1851
H 0.8377 0.4151 -2.5152
H -2.0270 -1.4141 2.3424
H -0.9623 -2.6994 2.9144
C 0.7214 2.5850 -0.9602
H -0.1095 5.3915 -0.5072
C -0.4523 -1.9265 0.9468
H -1.7576 -0.5227 -0.0426
H -2.1659 -3.0363 1.6701
H -0.7710 -1.4967 -2.4169
C 0.5694 -0.9586 1.5235
C -0.2753 -1.1328 -1.5154
C 0.4575 1.1751 -0.5389
C 0.0493 0.3453 -1.7595
H 0.0993 -2.8272 0.6590
H 1.9062 1.3073 1.0432
H -0.3734 1.2138 0.1668
N 0.0577 3.5372 -0.4375
O 1.6119 -0.6881 0.5989
O 0.4626 4.7734 -0.9665
H -0.8317 0.8284 -2.1899
C -1.1750 -1.4136 -0.3012
C -1.4573 -2.2926 2.0325
H 1.0231 -1.4041 2.4124
H -1.9093 -2.1742 -0.5744
H 0.0787 -0.0321 1.8392
H 2.5630 0.6999 -0.4833
H 1.4823 2.7939 -1.7116
H 0.6462 -1.7031 -1.4143

Structure: C[C@H]1CCC[C@H](/C=N/O)COC1

29
C9H17NO2
C -1.6496 1.1877 0.2480
H -0.4459 2.8677 -0.2219
H -2.6474 -0.6478 0.7259
H -3.1476 1.4676 1.7995
H 2.9463 -1.9336 -1.1850
H -0.9726 -0.5947 1.2674
C -0.2993 1.7877 -0.1541
H 2.3113 0.7396 -1.0487
C 0.2812 1.2818 -1.4845
O 1.8966 -2.3070 1.8141
H -0.1752 -2.5282 0.1067
H 1.0269 -0.4722 0.6486
C 2.3338 -1.8038 -0.2995
H 2.3205 -2.8604 2.4733
C -0.0886 -1.7480 -0.6567
N 2.7287 -2.4993 0.6956
H 0.7066 2.1251 -2.0310
H 0.4201 1.6401 0.6586
C 1.3908 0.2328 -1.3519
H 1.5898 -0.2026 -2.3360
H -2.2438 2.9272 1.3956
C -2.1648 1.8481 1.5213
H -0.5278 0.8888 -2.0973
C -1.6427 -0.3209 0.4459
H 0.0289 -2.2297 -1.6283
O -1.2847 -1.0057 -0.7442
H -1.4835 1.6596 2.3535
H -2.3528 1.3934 -0.5654
C 1.1449 -0.8932 -0.3496

Structure: C[C@H]1CCC[C@H](/C=N\O)COC1